Bond strengths (calculated, gas phase, 298.15 K, ±2 kJ/mol):

CC(=O)CCC(=S)NC(C)=O

| bond | radicals formed | bond dissociation enthalpy (kJ/mol) |
| --- | --- | --- |
| C-N | CC(=O)CC[C]=S + CC([NH])=O | 414.3 |
| C-H | [CH2]C(=O)NC(=S)CCC(C)=O + hydrogen atom, [H] | 409.1 |
| C-H | [CH2]C(=O)CCC(=S)NC(C)=O + hydrogen atom, [H] | 407.2 |
| C-H | CC(=O)[CH]CC(=S)NC(C)=O + hydrogen atom, [H] | 388.5 |
| C-C | CC(=O)CCC(=S)N[C]=O + methyl radical, [CH3] | 372.8 |
| N-H | CC(=O)CCC(=S)[N]C(C)=O + hydrogen atom, [H] | 368.4 |
| C-H | CC(=O)C[CH]C(=S)NC(C)=O + hydrogen atom, [H] | 366.4 |
| C-C | methyl radical, [CH3] + CC(=O)NC(=S)CC[C]=O | 359.9 |
| C-C | acetyl radical, C[C]=O + [CH2]CC(=S)NC(C)=O | 358.0 |
| C-C | [CH2]CC(C)=O + CC(=O)N[C]=S | 352.6 |
| C-N | CC(=O)CCC([NH])=S + acetyl radical, C[C]=O | 348.0 |
| C-C | [CH2]C(C)=O + [CH2]C(=S)NC(C)=O | 301.3 |

CC(=O)NC(=S)Cc1ccco1

| bond | radicals formed | bond dissociation enthalpy (kJ/mol) |
| --- | --- | --- |
| C-H | CC(=O)NC(=S)Cc1[c]cco1 + hydrogen atom, [H] | 504.9 |
| C-H | CC(=O)NC(=S)Cc1cc[c]o1 + hydrogen atom, [H] | 501.1 |
| C-H | CC(=O)NC(=S)Cc1c[c]co1 + hydrogen atom, [H] | 501.1 |
| C-N | CC([NH])=O + S=[C]Cc1ccco1 | 416.2 |
| C-H | [CH2]C(=O)NC(=S)Cc1ccco1 + hydrogen atom, [H] | 408.5 |
| C-C | [CH2]C(=S)NC(C)=O + [c]1ccco1 | 406.5 |
| C-C | methyl radical, [CH3] + O=[C]NC(=S)Cc1ccco1 | 372.5 |
| N-H | CC(=O)[N]C(=S)Cc1ccco1 + hydrogen atom, [H] | 371.4 |
| C-N | acetyl radical, C[C]=O + [NH]C(=S)Cc1ccco1 | 341.7 |
| C-H | CC(=O)NC(=S)[CH]c1ccco1 + hydrogen atom, [H] | 325.9 |
| C-C | CC(=O)N[C]=S + [CH2]c1ccco1 | 277.7 |

CC(=O)NCC(=S)C(F)(F)F

| bond | radicals formed | bond dissociation enthalpy (kJ/mol) |
| --- | --- | --- |
| N-H | CC(=O)[N]CC(=S)C(F)(F)F + hydrogen atom, [H] | 456.1 |
| C-F | CC(=O)NCC(=S)[C](F)F + fluorine atom, [F] | 436.9 |
| C-H | [CH2]C(=O)NCC(=S)C(F)(F)F + hydrogen atom, [H] | 412.4 |
| C-N | acetyl radical, C[C]=O + [NH]CC(=S)C(F)(F)F | 403.5 |
| C-C | methyl radical, [CH3] + O=[C]NCC(=S)C(F)(F)F | 375.0 |
| C-C | CC(=O)NC[C]=S + F[C](F)F | 362.3 |
| C-C | [CH2]NC(C)=O + FC(F)(F)[C]=S | 337.4 |
| C-N | CC([NH])=O + [CH2]C(=S)C(F)(F)F | 313.5 |
| C-H | CC(=O)N[CH]C(=S)C(F)(F)F + hydrogen atom, [H] | 276.6 |

CC(=O)NCC(=S)c1ccc(C#N)cc1

| bond | radicals formed | bond dissociation enthalpy (kJ/mol) |
| --- | --- | --- |
| C-C | CC(=O)NCC(=S)c1cc[c]cc1 + [C]#N | 556.6 |
| C-H | CC(=O)NCC(=S)c1c[c]c(C#N)cc1 + hydrogen atom, [H] | 479.1 |
| C-H | CC(=O)NCC(=S)c1[c]cc(C#N)cc1 + hydrogen atom, [H] | 476.1 |
| N-H | CC(=O)[N]CC(=S)c1ccc(C#N)cc1 + hydrogen atom, [H] | 453.8 |
| C-C | CC(=O)NC[C]=S + N#Cc1cc[c]cc1 | 418.4 |
| C-H | [CH2]C(=O)NCC(=S)c1ccc(C#N)cc1 + hydrogen atom, [H] | 412.6 |
| C-N | acetyl radical, C[C]=O + N#Cc1ccc(C(=S)C[NH])cc1 | 410.9 |
| C-C | methyl radical, [CH3] + N#Cc1ccc(C(=S)CN[C]=O)cc1 | 376.5 |
| C-N | CC([NH])=O + [CH2]C(=S)c1ccc(C#N)cc1 | 328.4 |
| C-C | [CH2]NC(C)=O + N#Cc1ccc([C]=S)cc1 | 316.2 |
| C-H | CC(=O)N[CH]C(=S)c1ccc(C#N)cc1 + hydrogen atom, [H] | 289.1 |

CC(=O)NCC=S

| bond | radicals formed | bond dissociation enthalpy (kJ/mol) |
| --- | --- | --- |
| N-H | CC(=O)[N]CC=S + hydrogen atom, [H] | 464.2 |
| C-H | [CH2]C(=O)NCC=S + hydrogen atom, [H] | 412.0 |
| C-N | acetyl radical, C[C]=O + [NH]CC=S | 407.1 |
| C-H | CC(=O)NC[C]=S + hydrogen atom, [H] | 391.6 |
| C-C | methyl radical, [CH3] + O=[C]NCC=S | 373.7 |
| C-C | [CH2]NC(C)=O + [CH]=S | 334.3 |
| C-N | CC([NH])=O + [CH2]C=S | 322.9 |
| C-H | CC(=O)N[CH]C=S + hydrogen atom, [H] | 288.3 |

CC(=O)OC(=S)CC(C)(C)C

| bond | radicals formed | bond dissociation enthalpy (kJ/mol) |
| --- | --- | --- |
| C-H | [CH2]C(C)(C)CC(=S)OC(C)=O + hydrogen atom, [H] | 428.3 |
| C-H | [CH2]C(=O)OC(=S)CC(C)(C)C + hydrogen atom, [H] | 405.2 |
| C-C | methyl radical, [CH3] + CC(C)(C)CC(=S)O[C]=O | 378.4 |
| C-C | CC(=O)O[C]=S + [CH2]C(C)(C)C | 366.2 |
| C-C | C[C](C)CC(=S)OC(C)=O + methyl radical, [CH3] | 362.0 |
| C-H | CC(=O)OC(=S)[CH]C(C)(C)C + hydrogen atom, [H] | 354.8 |
| C-O | CC([O])=O + CC(C)(C)C[C]=S | 347.4 |
| C-C | [CH2]C(=S)OC(C)=O + tert-butyl radical, C[C](C)C | 298.5 |
| C-O | acetyl radical, C[C]=O + CC(C)(C)CC([O])=S | 267.6 |